# Electron affinities of radicals, computed (isolated molecules, 298.15 K, ±2 kJ/mol)

| radical | anion | electron affinity (kJ/mol) |
| --- | --- | --- |
| O=[N+]([O-])C1CN([S])CCO1 | O=[N+]([O-])C1CN([S-])CCO1 | 187 |
| [O]CN1CCOC([N+](=O)[O-])C1 | O=[N+]([O-])C1CN(C[O-])CCO1 | 253 |